Enthalpies of homolysis (computed, isolated molecules, 298.15 K, ±2 kJ/mol):

CC#CCC(=O)CN

bond,radicals formed,enthalpy of homolysis (kJ/mol)
C-C,[CH3] + [C]#CCC(=O)CN,528
C-C,[C]#CC + [CH2]C(=O)CN,493
N-H,CC#CCC(=O)C[NH] + [H],419
C-H,[CH2]C#CCC(=O)CN + [H],381
C-H,CC#C[CH]C(=O)CN + [H],346
C-N,[CH2]C(=O)CC#CC + [NH2],335
C-C,CC#CC[C]=O + [CH2]N,327
C-H,CC#CCC(=O)[CH]N + [H],315
C-C,[CH2]C#CC + NC[C]=O,298

CC#CCC(=O)CN(C)C

bond,radicals formed,enthalpy of homolysis (kJ/mol)
C-C,[CH3] + [C]#CCC(=O)CN(C)C,526
C-C,[C]#CC + [CH2]C(=O)CN(C)C,489
C-H,[CH2]N(C)CC(=O)CC#CC + [H],389
C-H,[CH2]C#CCC(=O)CN(C)C + [H],380
C-H,CC#C[CH]C(=O)CN(C)C + [H],349
C-N,CC#CCC(=O)C[N]C + [CH3],329
C-H,CC#CCC(=O)[CH]N(C)C + [H],321
C-C,CC#CC[C]=O + [CH2]N(C)C,317
C-N,[CH2]C(=O)CC#CC + C[N]C,303
C-C,[CH2]C#CC + CN(C)C[C]=O,293